Computed bond strengths (gas phase, 298.15 K, machine-learned potential, ±0.02 eV)

NC(=O)C=CC=CCC(=O)O:

bond	radicals formed	bond dissociation enthalpy (eV)
C-C	[CH2]C=CC=CC(N)=O + O=[C]O	3.079
C-H	NC(=O)C=CC=C[CH]C(=O)O + [H] (hydrogen atom)	3.335
C-N	[NH2] (amino radical) + O=[C]C=CC=CCC(=O)O	4.236
C-C	[CH]=CC=CC(N)=O + [CH2]C(=O)O	4.247
C-H	NC(=O)C=C[C]=CCC(=O)O + [H] (hydrogen atom)	4.333
C-C	N[C]=O + [CH]=CC=CCC(=O)O	4.363
C-H	NC(=O)C=[C]C=CCC(=O)O + [H] (hydrogen atom)	4.416
C-O	NC(=O)C=CC=CC[C]=O + [OH] (hydroxyl radical)	4.733
O-H	NC(=O)C=CC=CCC([O])=O + [H] (hydrogen atom)	4.764
C-H	NC(=O)C=CC=[C]CC(=O)O + [H] (hydrogen atom)	4.774
C-H	NC(=O)[C]=CC=CCC(=O)O + [H] (hydrogen atom)	4.811
N-H	[NH]C(=O)C=CC=CCC(=O)O + [H] (hydrogen atom)	4.815
C-C	[CH]=CC(N)=O + [CH]=CCC(=O)O	5.093

CC(=O)NCNS(=O)(=O)CS:

bond	radicals formed	bond dissociation enthalpy (eV)
C-S	CC(=O)NCN[S](=O)=O + [CH2]S	2.930
C-S	[CH2]S(=O)(=O)NCNC(C)=O + [SH] (sulfanyl radical)	3.287
N-S	CC(=O)NC[NH] + O=[S](=O)CS	3.383
C-N	[CH2]NC(C)=O + [NH]S(=O)(=O)CS	3.809
S-H	CC(=O)NCNS(=O)(=O)C[S] + [H] (hydrogen atom)	3.839
C-C	[CH3] (methyl radical) + O=[C]NCNS(=O)(=O)CS	3.922
C-H	CC(=O)NCNS(=O)(=O)[CH]S + [H] (hydrogen atom)	3.995
C-H	CC(=O)N[CH]NS(=O)(=O)CS + [H] (hydrogen atom)	4.089
C-N	CC([NH])=O + [CH2]NS(=O)(=O)CS	4.102
C-H	[CH2]C(=O)NCNS(=O)(=O)CS + [H] (hydrogen atom)	4.274
C-N	C[C]=O (acetyl radical) + [NH]CNS(=O)(=O)CS	4.308
N-H	CC(=O)NC[N]S(=O)(=O)CS + [H] (hydrogen atom)	4.579
N-H	CC(=O)[N]CNS(=O)(=O)CS + [H] (hydrogen atom)	4.761

CS(=O)(=O)CCCCC1CC1:

bond	radicals formed	bond dissociation enthalpy (eV)
C-S	[CH3] (methyl radical) + O=[S](=O)CCCCC1CC1	3.092
C-S	C[S](=O)=O + [CH2]CCCC1CC1	3.144
C-C	[CH2]CCS(C)(=O)=O + [CH2]C1CC1	3.766
C-C	[CH2]CS(C)(=O)=O + [CH2]CC1CC1	3.842
C-C	[CH2]S(C)(=O)=O + [CH2]CCC1CC1	4.026
C-H	CS(=O)(=O)CCC[CH]C1CC1 + [H] (hydrogen atom)	4.178
C-H	CS(=O)(=O)C[CH]CCC1CC1 + [H] (hydrogen atom)	4.252
C-C	[CH2]CCCS(C)(=O)=O + [CH]1CC1	4.278
C-H	CS(=O)(=O)CC[CH]CC1CC1 + [H] (hydrogen atom)	4.311
C-H	CS(=O)(=O)[CH]CCCC1CC1 + [H] (hydrogen atom)	4.329
C-H	[CH2]S(=O)(=O)CCCCC1CC1 + [H] (hydrogen atom)	4.535
C-H	CS(=O)(=O)CCCC[C]1CC1 + [H] (hydrogen atom)	4.608
C-H	CS(=O)(=O)CCCCC1[CH]C1 + [H] (hydrogen atom)	4.732

CC(C)(C)COCC1CC1:

bond	radicals formed	bond dissociation enthalpy (eV)
C-O	CC(C)(C)C[O] + [CH2]C1CC1	3.579
C-C	C[C](C)C (tert-butyl radical) + [CH2]OCC1CC1	3.672
C-O	[CH2]C(C)(C)C + [O]CC1CC1	3.755
C-C	[CH3] (methyl radical) + C[C](C)COCC1CC1	3.827
C-H	CC(C)(C)CO[CH]C1CC1 + [H] (hydrogen atom)	4.046
C-C	[CH2]OCC(C)(C)C + [CH]1CC1	4.146
C-H	CC(C)(C)[CH]OCC1CC1 + [H] (hydrogen atom)	4.156
C-H	[CH2]C(C)(C)COCC1CC1 + [H] (hydrogen atom)	4.446
C-H	CC(C)(C)COC[C]1CC1 + [H] (hydrogen atom)	4.662
C-H	CC(C)(C)COCC1[CH]C1 + [H] (hydrogen atom)	4.720

CS(=O)c1cccc(CBr)c1:

bond	radicals formed	bond dissociation enthalpy (eV)
C-S	[CH3] (methyl radical) + O=[S]c1cccc(CBr)c1	2.233
C-Br	[CH2]c1cccc(S(C)=O)c1 + [Br] (bromine atom)	2.529
C-S	C[S]=O + BrCc1c[c]ccc1	2.859
C-H	CS(=O)c1cccc([CH]Br)c1 + [H] (hydrogen atom)	3.819
C-H	[CH2]S(=O)c1cccc(CBr)c1 + [H] (hydrogen atom)	4.442
C-C	CS(=O)c1c[c]ccc1 + [CH2]Br	4.443
C-H	CS(=O)c1c[c]cc(CBr)c1 + [H] (hydrogen atom)	4.896
C-H	CS(=O)c1[c]ccc(CBr)c1 + [H] (hydrogen atom)	4.906
C-H	CS(=O)c1[c]c(CBr)ccc1 + [H] (hydrogen atom)	4.906
C-H	CS(=O)c1cc[c]c(CBr)c1 + [H] (hydrogen atom)	4.924

N#CC1CCN(c2ccccc2)C(=O)C1:

bond	radicals formed	bond dissociation enthalpy (eV)
C-H	N#C[C]1CCN(c2ccccc2)C(=O)C1 + [H] (hydrogen atom)	3.877
C-H	N#CC1C[CH]N(c2ccccc2)C(=O)C1 + [H] (hydrogen atom)	3.939
C-H	N#CC1[CH]C(=O)N(c2ccccc2)CC1 + [H] (hydrogen atom)	4.118
C-H	N#CC1[CH]CN(c2ccccc2)C(=O)C1 + [H] (hydrogen atom)	4.352
C-N	N#CC1CC[N]C(=O)C1 + [c]1ccccc1 (phenyl radical)	4.567
C-H	N#CC1CCN(c2[c]cccc2)C(=O)C1 + [H] (hydrogen atom)	4.858
C-H	N#CC1CCN(c2c[c]ccc2)C(=O)C1 + [H] (hydrogen atom)	4.887
C-H	N#CC1CCN(c2cc[c]cc2)C(=O)C1 + [H] (hydrogen atom)	4.911
C-C	[C]#N + O=C1C[CH]CCN1c1ccccc1	5.073

O=CC=CC=CC1CCC1:

bond	radicals formed	bond dissociation enthalpy (eV)
C-H	O=CC=CC=C[C]1CCC1 + [H] (hydrogen atom)	3.382
C-H	O=[C]C=CC=CC1CCC1 + [H] (hydrogen atom)	3.916
C-C	[CH]=O (formyl radical) + [CH]=CC=CC1CCC1	4.340
C-H	O=CC=CC=CC1C[CH]C1 + [H] (hydrogen atom)	4.353
C-H	O=CC=CC=CC1[CH]CC1 + [H] (hydrogen atom)	4.365
C-H	O=CC=C[C]=CC1CCC1 + [H] (hydrogen atom)	4.374
C-H	O=CC=[C]C=CC1CCC1 + [H] (hydrogen atom)	4.454
C-C	[CH]=CC=CC=O + [CH]1CCC1	4.518
C-H	O=CC=CC=[C]C1CCC1 + [H] (hydrogen atom)	4.730
C-H	O=C[C]=CC=CC1CCC1 + [H] (hydrogen atom)	4.917
C-C	[CH]=CC=O + [CH]=CC1CCC1	5.181